Computed enthalpies of isomers (gas phase, 298.15 K)

C18H36BrN3O (±1.4 kJ/mol)

| isomer | enthalpy above the lowest of these (kJ/mol) |
| --- | --- |
| CN(C)[C@H]1C[C@H](Br)[C@@H]2NC[C@@H](CC(C)(C)C)CCC[C@]2(NO)C1 | 24 |
| CN(C)[C@H]1C[C@H](Br)[C@@H]2NC[C@@H](CC(C)(C)C)CCC[C@@]2(NO)C1 | 16 |
| CN(C)[C@H]1C[C@H](Br)[C@H]2NC[C@@H](CC(C)(C)C)CCC[C@]2(NO)C1 | 10 |
| CN(C)[C@H]1C[C@@H](Br)[C@H]2NC[C@@H](CC(C)(C)C)CCC[C@]2(NO)C1 | 0 |

C6H11F3N2O2S (±1 kJ/mol)

| isomer | enthalpy above the lowest of these (kJ/mol) |
| --- | --- |
| NS(=O)(=O)[C@H]1CC[C@@H](C(F)(F)F)CN1 | 9 |
| NS(=O)(=O)[C@H]1CC[C@H](C(F)(F)F)CN1 | 0 |

C11H16N2O (±1 kJ/mol)

| isomer | enthalpy above the lowest of these (kJ/mol) |
| --- | --- |
| CO/C(CN)=N\Cc1ccc(C)cc1 | 15 |
| CO/C(CN)=N/Cc1ccc(C)cc1 | 0 |

C7H10O5 (±2 kJ/mol)

| isomer | enthalpy above the lowest of these (kJ/mol) |
| --- | --- |
| COCOC(=O)/C=C/CC(=O)O | 108 |
| COC/C(O)=C/C(=O)CC(=O)O | 100 |
| C=C[C@H](CC(=O)O)OC(=O)CO | 78 |
| COC[C@H]1COC(=O)[C@@H]1C(=O)O | 55 |
| CC(=O)O/C=C(\O)CCC(=O)O | 44 |
| C=C[C@H](O)OC(=O)CCC(=O)O | 42 |
| COC(=O)C[C@H](CC=O)C(=O)O | 33 |
| CC(=O)COC(=O)CCC(=O)O | 0 |

C7H9NO5 (±1 kJ/mol)

| isomer | enthalpy above the lowest of these (kJ/mol) |
| --- | --- |
| COC[C@H]1C(=O)NC(=O)[C@H]1C(=O)O | 3 |
| COC[C@H]1C(=O)NC(=O)[C@@H]1C(=O)O | 0 |

C6H11NO4S (±2 kJ/mol)

| isomer | enthalpy above the lowest of these (kJ/mol) |
| --- | --- |
| CS(=O)(=O)N1CCO[C@H](C=O)C1 | 153 |
| C=C[C@H](N)C(=O)OCS(C)(=O)=O | 142 |
| CS(=O)(=O)[C@H](NC1CC1)C(=O)O | 140 |
| C=CCOC(=O)[C@H](N)S(C)(=O)=O | 129 |
| CS(=O)(=O)[C@H]1CN(C=O)CCO1 | 116 |
| O=C(O)CNS(=O)(=O)CC1CC1 | 103 |
| COC(=O)[C@H](N)C(=O)OCSC | 44 |
| COC(=O)COC(=O)[C@H](N)SC | 38 |
| CS(=O)(=O)N1CC[C@H](C(=O)O)C1 | 20 |
| CSCOC(=O)[C@H](N)OC(C)=O | 9 |
| CS[C@H](N)C(=O)OCOC(C)=O | 8 |
| CS(=O)(=O)[C@H]1CCN(C(=O)O)C1 | 0 |

C4H7BrF2S (±1.5 kJ/mol)

| isomer | enthalpy above the lowest of these (kJ/mol) |
| --- | --- |
| CSC[C@H](Br)C(F)F | 14 |
| CS[C@H](Br)CC(F)F | 2 |
| FC(F)CC[C@H](S)Br | 0 |

C12H20NO4PS (±1.2 kJ/mol)

| isomer | enthalpy above the lowest of these (kJ/mol) |
| --- | --- |
| CP(C)CCS(=O)(=O)[C@H]1C[C@H](CCO)c2cnoc21 | 8 |
| CP(C)CCS(=O)(=O)[C@H]1C[C@@H](CCO)c2cnoc21 | 0 |